Calculated bonds broken and formed (isolated molecules, 298.15 K, bond dissociation enthalpies in kJ/mol, ±2 kJ/mol)

C=CCc1ccc(C)cc1 + hydrogen sulfide, S → Cc1ccc(CS)cc1 + ethylene, C=C; broken C-C in C=CCc1ccc(C)cc1 368.6, S-H in hydrogen sulfide, S 380.5; formed C-S in Cc1ccc(CS)cc1 260.0, C-H in ethylene, C=C 462.1; ΔH 749.1 - 722.1 = 27.0 kJ/mol